One bond to hydrogen stretched or pressed: computed positions (Å) and forces (eV/Å, ±0.009); atoms in the order of the SMILES, hydrogens last

molecule	bond	relaxed length (Å)	length (Å)	force on H, away from its neighbour (eV/Å)	energy above the relaxed shape (eV)
COC/C=C/[C@H]1C[C@H]1c1cccs1	C7–H23	1.080	1.296	-4.149	0.546
C#CC(=N)C[C@H]1CO1	C6–H13	1.085	1.410	-4.514	0.999
c1ccc(Cc2ccccn2)cc1	C5–H17	1.090	1.418	-4.439	0.985
C=CC=C=CCCO	C7–H17	1.088	1.197	-2.624	0.157
O=N[C@H](CF)Cc1ccc(F)cc1	C6–H17	1.091	1.200	-2.627	0.160
CC#C[C@](N)(C#N)CCC	C9–H19	1.090	1.200	-2.586	0.156

# COC/C=C/[C@H]1C[C@H]1c1cccs1

atom	x (Å)	y (Å)	z (Å)	Fx (eV/Å)	Fy (eV/Å)	Fz (eV/Å)
C1	0.120	-0.602	-3.225	0.019	0.005	0.012
O2	-0.838	-1.638	-3.201	-0.011	-0.013	-0.002
C3	-1.002	-2.186	-1.904	-0.013	-0.011	0.010
C4	-1.664	-1.235	-0.956	-0.009	0.008	-0.011
C5	-1.070	-0.767	0.143	0.020	0.002	-0.029
C6	-1.681	0.189	1.079	0.072	-0.115	0.021
C7	-1.309	0.143	2.539	2.484	-2.576	0.933
C8	-0.815	1.280	1.699	0.112	-0.087	0.059
C9	0.618	1.375	1.353	0.020	0.031	-0.042
C10	1.705	0.930	2.053	0.003	-0.006	0.014
C11	2.940	1.188	1.393	-0.006	0.009	-0.024
C12	2.768	1.828	0.200	-0.016	-0.003	0.021
S13	1.110	2.110	-0.127	0.012	-0.001	0.000
H14	-0.176	0.241	-2.596	0.005	0.009	0.000
H15	0.206	-0.273	-4.256	-0.003	-0.002	-0.004
H16	1.094	-0.963	-2.878	-0.010	0.002	-0.003
H17	-1.612	-3.077	-2.045	0.001	0.005	-0.004
H18	-0.030	-2.493	-1.499	0.001	0.002	-0.002
H19	-2.666	-0.907	-1.216	0.004	-0.005	-0.003
H20	-0.059	-1.091	0.371	-0.009	0.013	0.014
H21	-2.695	0.482	0.846	-0.009	-0.023	0.020
H22	-2.079	0.346	3.268	0.104	-0.128	0.077
H23	-0.445	-0.758	2.886	-2.782	2.880	-1.088
H24	-1.321	2.227	1.834	0.006	-0.002	0.040
H25	1.621	0.439	3.011	0.001	0.005	-0.007
H26	3.906	0.915	1.787	0.000	0.002	0.002
H27	3.521	2.148	-0.499	0.005	0.001	-0.005

# C#CC(=N)C[C@H]1CO1

atom	x (Å)	y (Å)	z (Å)	Fx (eV/Å)	Fy (eV/Å)	Fz (eV/Å)
C1	0.316	-1.520	2.132	0.017	-0.007	0.024
C2	-0.336	-1.186	1.172	-0.022	0.008	-0.037
C3	-1.106	-0.799	0.014	-0.016	0.005	0.031
N4	-2.374	-0.938	-0.064	0.036	-0.002	-0.012
C5	-0.345	-0.186	-1.130	-0.278	0.218	0.008
C6	0.185	1.174	-0.762	-2.330	2.919	0.542
C7	1.506	1.336	-0.160	-0.119	0.166	0.159
O8	1.282	1.648	-1.539	-0.413	-0.098	0.103
H9	0.878	-1.818	2.982	-0.001	0.002	0.003
H10	-2.735	-1.354	0.794	-0.005	0.001	0.003
H11	0.499	-0.822	-1.400	0.037	0.046	0.015
H12	-1.023	-0.110	-1.978	0.011	-0.016	-0.010
H13	-0.791	2.155	-0.491	3.075	-3.199	-0.832
H14	1.705	2.190	0.474	-0.001	-0.009	-0.005
H15	2.112	0.457	0.016	0.009	-0.034	0.007

# c1ccc(Cc2ccccn2)cc1

atom	x (Å)	y (Å)	z (Å)	Fx (eV/Å)	Fy (eV/Å)	Fz (eV/Å)
C1	-0.374	0.124	-3.552	-0.031	0.015	0.002
C2	-1.423	0.388	-2.675	0.067	-0.022	-0.021
C3	-1.402	-0.126	-1.385	-0.060	-0.006	0.078
C4	-0.333	-0.913	-0.953	0.274	-0.257	0.032
C5	-0.303	-1.440	0.462	2.431	-2.475	0.188
C6	0.000	-0.343	1.450	0.280	-0.147	0.098
C7	1.296	-0.127	1.915	0.041	0.032	-0.004
C8	1.534	0.920	2.792	-0.007	0.015	0.004
C9	0.467	1.721	3.177	-0.010	-0.020	-0.025
C10	-0.790	1.430	2.663	0.030	0.033	0.024
N11	-1.033	0.423	1.822	-0.012	-0.156	-0.092
C12	0.711	-1.172	-1.836	0.034	0.016	-0.068
C13	0.693	-0.658	-3.130	0.007	0.016	0.002
H14	-0.392	0.524	-4.556	0.001	-0.006	0.003
H15	-2.257	0.995	-2.998	-0.017	0.007	0.003
H16	-2.210	0.089	-0.698	0.001	0.002	-0.004
H17	0.675	-2.461	0.566	-3.082	3.181	-0.304
H18	-1.271	-1.867	0.718	0.145	-0.234	0.034
H19	2.100	-0.772	1.589	-0.035	-0.001	0.010
H20	2.529	1.106	3.170	-0.003	0.001	-0.006
H21	0.599	2.549	3.858	-0.002	0.007	0.011
H22	-1.647	2.028	2.942	-0.013	0.007	0.004
H23	1.543	-1.784	-1.512	-0.026	-0.002	0.013
H24	1.512	-0.869	-3.805	-0.013	-0.004	0.014

# C=CC=C=CCCO

atom	x (Å)	y (Å)	z (Å)	Fx (eV/Å)	Fy (eV/Å)	Fz (eV/Å)
C1	-0.244	3.435	-0.531	-0.018	0.007	0.013
C2	-0.328	2.264	0.109	0.002	0.008	-0.011
C3	0.773	1.306	0.172	0.001	0.016	0.003
C4	0.680	0.138	0.772	0.002	-0.014	-0.001
C5	0.537	-1.030	1.342	0.010	0.028	-0.001
C6	0.076	-2.278	0.633	-0.071	-0.091	-0.031
C7	-0.197	-2.088	-0.847	-0.579	-2.029	-0.979
O8	-1.318	-1.259	-1.101	0.039	-0.161	-0.015
H9	0.665	3.733	-1.035	0.008	0.001	-0.007
H10	-1.080	4.118	-0.559	0.011	-0.009	-0.001
H11	-1.245	1.984	0.613	-0.008	-0.006	0.004
H12	1.707	1.587	-0.303	0.004	-0.001	-0.002
H13	0.767	-1.117	2.400	-0.006	-0.010	-0.018
H14	0.837	-3.053	0.759	0.004	-0.005	0.001
H15	-0.832	-2.645	1.119	0.023	0.005	-0.008
H16	0.696	-1.693	-1.341	-0.030	-0.082	-0.047
H17	-0.453	-3.146	-1.344	0.576	2.316	1.090
H18	-1.061	-0.356	-0.903	0.032	0.028	0.009

# O=N[C@H](CF)Cc1ccc(F)cc1

atom	x (Å)	y (Å)	z (Å)	Fx (eV/Å)	Fy (eV/Å)	Fz (eV/Å)
O1	2.584	-0.062	1.483	0.032	-0.006	-0.025
N2	1.557	0.025	2.114	-0.004	0.006	0.034
C3	0.554	-1.024	1.791	-0.051	0.073	0.062
C4	1.045	-2.017	0.761	0.006	-0.029	0.006
F5	0.040	-2.957	0.562	-0.002	0.006	0.001
C6	-0.747	-0.308	1.402	-0.499	1.537	1.686
C7	-0.669	0.391	0.071	0.006	0.115	0.091
C8	-1.101	-0.246	-1.091	-0.003	-0.029	0.010
C9	-1.008	0.378	-2.330	0.000	0.012	-0.010
C10	-0.475	1.652	-2.386	-0.005	-0.016	0.015
F11	-0.384	2.265	-3.578	0.003	0.003	-0.002
C12	-0.035	2.319	-1.257	0.007	0.025	-0.026
C13	-0.137	1.678	-0.028	0.008	-0.031	0.000
H14	0.383	-1.527	2.747	0.006	0.005	-0.005
H15	1.934	-2.542	1.101	-0.010	0.020	0.000
H16	1.253	-1.535	-0.191	-0.005	0.003	-0.012
H17	-1.002	0.480	2.270	0.555	-1.736	-1.892
H18	-1.540	-1.053	1.386	-0.023	0.056	0.066
H19	-1.511	-1.246	-1.028	-0.002	0.002	-0.003
H20	-1.342	-0.105	-3.236	0.000	-0.001	0.001
H21	0.372	3.315	-1.346	-0.006	-0.011	0.002
H22	0.202	2.187	0.864	-0.010	-0.004	-0.001

# CC#C[C@](N)(C#N)CCC

atom	x (Å)	y (Å)	z (Å)	Fx (eV/Å)	Fy (eV/Å)	Fz (eV/Å)
C1	-3.399	1.258	0.760	0.013	-0.010	-0.012
C2	-2.264	0.567	0.157	-0.019	0.004	0.000
C3	-1.328	-0.004	-0.344	-0.012	0.013	-0.005
C4	-0.191	-0.695	-0.963	-0.019	-0.018	-0.003
N5	-0.322	-0.617	-2.418	-0.005	-0.014	-0.009
C6	-0.184	-2.108	-0.494	0.008	-0.083	0.030
N7	-0.139	-3.221	-0.178	-0.006	0.086	-0.028
C8	1.141	-0.039	-0.562	-0.083	0.072	0.059
C9	1.431	-0.056	0.929	-1.660	1.101	1.086
C10	2.759	0.618	1.244	-0.116	0.092	0.042
H11	-4.164	0.544	1.061	0.000	0.000	0.000
H12	-3.086	1.815	1.640	0.001	0.002	-0.002
H13	-3.840	1.955	0.050	0.002	-0.001	0.009
H14	0.401	-1.178	-2.852	-0.005	0.003	0.001
H15	-1.216	-0.997	-2.705	0.021	0.012	0.010
H16	1.099	0.984	-0.938	0.009	-0.018	0.003
H17	1.937	-0.559	-1.104	0.010	-0.003	0.025
H18	1.446	-1.087	1.289	-0.076	0.047	0.049
H19	0.540	0.501	1.508	1.912	-1.220	-1.243
H20	2.959	0.608	2.314	0.008	-0.003	0.010
H21	3.583	0.110	0.745	0.008	-0.030	-0.025
H22	2.757	1.657	0.913	0.008	-0.029	0.006